Computed electron affinities of radicals (gas phase, 298.15 K, ±2 kJ/mol):

{"radical": "CCc1ccc([NH])[nH]1", "anion": "CCc1ccc([NH-])[nH]1", "electron_affinity_kj_per_mol": 84}
{"radical": "CSN1CCC([NH])CC1", "anion": "CSN1CCC([NH-])CC1", "electron_affinity_kj_per_mol": 107}
{"radical": "[NH]CN1CC(N)CC1=O", "anion": "[NH-]CN1CC(N)CC1=O", "electron_affinity_kj_per_mol": 140}
{"radical": "CCC1=CC=C(N)[N]1", "anion": "CCc1ccc(N)[n-]1", "electron_affinity_kj_per_mol": 141}
{"radical": "[NH]C1CC(=O)N(CN)C1", "anion": "[NH-]C1CC(=O)N(CN)C1", "electron_affinity_kj_per_mol": 149}
{"radical": "C=C[C](N)C(=O)NCO", "anion": "C=C[C-](N)C(=O)NCO", "electron_affinity_kj_per_mol": 154}
{"radical": "C=CC([NH])C(=O)NCO", "anion": "C=CC([NH-])C(=O)NCO", "electron_affinity_kj_per_mol": 176}
{"radical": "NCN1CC(N)[CH]C1=O", "anion": "NCN1CC(N)[CH-]C1=O", "electron_affinity_kj_per_mol": 179}
{"radical": "CC1[CH]C(=O)N(CO)C1", "anion": "CC1[CH-]C(=O)N(CO)C1", "electron_affinity_kj_per_mol": 179}
{"radical": "CC1CC(=O)N(C[O])C1", "anion": "CC1CC(=O)N(C[O-])C1", "electron_affinity_kj_per_mol": 237}
{"radical": "C=CC(N)C(=O)NC[O]", "anion": "C=CC(N)C(=O)NC[O-]", "electron_affinity_kj_per_mol": 243}
{"radical": "[C]#CCC=CF", "anion": "[C-]#CCC=CF", "electron_affinity_kj_per_mol": 303}
{"radical": "C=CC(N)C(=O)[N]CO", "anion": "C=CC(N)C(=O)[N-]CO", "electron_affinity_kj_per_mol": 320}